Calculated conformers (gas phase, atoms numbered as in the SMILES, hydrogens last, ±0.004 eV)

**COc1ccc(CSCC#N)cc1**

| conformer | shape | energy above the lowest (eV) |
| --- | --- | --- |
| 1 | C1-O2-C3-C4 2°; C5-C6-C7-S8 112°; C6-C7-S8-C9 -55°; C7-S8-C9-C10 -58° | 0.000 |
| 2 | C1-O2-C3-C4 0°; C5-C6-C7-S8 67°; C6-C7-S8-C9 55°; C7-S8-C9-C10 59° | 0.014 |
| 3 | C1-O2-C3-C4 -179°; C5-C6-C7-S8 88°; C6-C7-S8-C9 179°; C7-S8-C9-C10 -60° | 0.100 |
| 4 | C1-O2-C3-C4 176°; C5-C6-C7-S8 -110°; C6-C7-S8-C9 54°; C7-S8-C9-C10 -82° | 0.108 |
| 5 | C1-O2-C3-C4 -179°; C5-C6-C7-S8 65°; C6-C7-S8-C9 58°; C7-S8-C9-C10 -178° | 0.123 |

**COC(=O)/C=C(/O)CCC#N**

| conformer | shape | energy above the lowest (eV) |
| --- | --- | --- |
| 1 | C1-O2-C3-O4 0°; O2-C3-C5-C6 175°; C5-C6-O7-H16 -4°; C5-C6-C8-C9 78°; C6-C8-C9-C10 56° | 0.000 |
| 2 | C1-O2-C3-O4 0°; O2-C3-C5-C6 -173°; C5-C6-O7-H16 166°; C5-C6-C8-C9 -90°; C6-C8-C9-C10 -64° | 0.022 |
| 3 | C1-O2-C3-O4 -2°; O2-C3-C5-C6 -174°; C5-C6-O7-H16 -2°; C5-C6-C8-C9 109°; C6-C8-C9-C10 -61° | 0.024 |
| 4 | C1-O2-C3-O4 0°; O2-C3-C5-C6 172°; C5-C6-O7-H16 174°; C5-C6-C8-C9 84°; C6-C8-C9-C10 173° | 0.078 |

**N#CCC(=O)OCc1ccccc1**

| conformer | shape | energy above the lowest (eV) |
| --- | --- | --- |
| 1 | C2-C3-C4-O5 -149°; C3-C4-O6-C7 175°; C4-O6-C7-C8 -82°; O6-C7-C8-C9 104° | 0.000 |
| 2 | C2-C3-C4-O5 10°; C3-C4-O6-C7 -175°; C4-O6-C7-C8 85°; O6-C7-C8-C9 84° | 0.005 |
| 3 | C2-C3-C4-O5 -127°; C3-C4-O6-C7 -176°; C4-O6-C7-C8 80°; O6-C7-C8-C9 71° | 0.009 |
| 4 | C2-C3-C4-O5 143°; C3-C4-O6-C7 -180°; C4-O6-C7-C8 -179°; O6-C7-C8-C9 56° | 0.029 |
| 5 | C2-C3-C4-O5 0°; C3-C4-O6-C7 -179°; C4-O6-C7-C8 180°; O6-C7-C8-C9 -90° | 0.037 |